Calculated bonds broken and formed (gas phase, 298.15 K, bond dissociation enthalpies in kcal/mol, ±0.6 kcal/mol)

CN(C)CNc1cccc([N+](=O)[O-])c1 + chloromethane (CCl) -> methane (C) + CN(C)CNc1cc(Cl)cc([N+](=O)[O-])c1: ΔH -4.3 kcal/mol
  broken: H-C in CN(C)CNc1cccc([N+](=O)[O-])c1 113.0, C-Cl in chloromethane (CCl) 83.6
  formed: H-C in methane (C) 104.7, C-Cl in CN(C)CNc1cc(Cl)cc([N+](=O)[O-])c1 96.2